# Bond dissociation enthalpies of CC1(S(C)(=O)=O)OCC(Sc2cnsn2)CS1 (computed, gas phase, 298.15 K, from a machine-learned potential, ±0.6 kcal/mol)

{"bond": "C-C", "radicals_formed": "methyl radical ([CH3]) + CS(=O)(=O)[C]1OCC(Sc2cnsn2)CS1", "bond_dissociation_enthalpy_kcal_per_mol": 85.3}
{"bond": "C-S", "radicals_formed": "C[C]1OCC(Sc2cnsn2)CS1 + C[S](=O)=O", "bond_dissociation_enthalpy_kcal_per_mol": 61.9}
{"bond": "C-S", "radicals_formed": "CC1([S](=O)=O)OCC(Sc2cnsn2)CS1 + methyl radical ([CH3])", "bond_dissociation_enthalpy_kcal_per_mol": 67.3}
{"bond": "C-S", "radicals_formed": "CC1(S(C)(=O)=O)OC[CH]CS1 + [S]c1cnsn1", "bond_dissociation_enthalpy_kcal_per_mol": 71.1}
{"bond": "C-S", "radicals_formed": "CC1(S(C)(=O)=O)OCC([S])CS1 + [c]1cnsn1", "bond_dissociation_enthalpy_kcal_per_mol": 89.5}
{"bond": "C-H", "radicals_formed": "[CH2]C1(S(C)(=O)=O)OCC(Sc2cnsn2)CS1 + hydrogen atom ([H])", "bond_dissociation_enthalpy_kcal_per_mol": 101.9}
{"bond": "C-H", "radicals_formed": "[CH2]S(=O)(=O)C1(C)OCC(Sc2cnsn2)CS1 + hydrogen atom ([H])", "bond_dissociation_enthalpy_kcal_per_mol": 104.2}
{"bond": "C-H", "radicals_formed": "CC1(S(C)(=O)=O)O[CH]C(Sc2cnsn2)CS1 + hydrogen atom ([H])", "bond_dissociation_enthalpy_kcal_per_mol": 98.7}
{"bond": "C-H", "radicals_formed": "CC1(S(C)(=O)=O)OC[C](Sc2cnsn2)CS1 + hydrogen atom ([H])", "bond_dissociation_enthalpy_kcal_per_mol": 95.5}
{"bond": "C-H", "radicals_formed": "CC1(S(C)(=O)=O)OCC(Sc2[c]nsn2)CS1 + hydrogen atom ([H])", "bond_dissociation_enthalpy_kcal_per_mol": 113.7}
{"bond": "C-H", "radicals_formed": "CC1(S(C)(=O)=O)OCC(Sc2cnsn2)[CH]S1 + hydrogen atom ([H])", "bond_dissociation_enthalpy_kcal_per_mol": 94.1}